Effects of one substituent, calculated (isolated molecules, 298.15 K, machine-learned potential, ±0.02 eV)

**Bond dissociation enthalpy**

substituent: molecule | product | bond dissociation enthalpy (eV)
amino: NCCC(Cl)Cl | NC[CH]C(Cl)Cl + [H] | 4.332
H: CCC(Cl)Cl | C[CH]C(Cl)Cl + [H] | 4.291
fluoro: FCCC(Cl)Cl | FC[CH]C(Cl)Cl + [H] | 4.387
tert-butyl: CC(C)(C)CCC(Cl)Cl | CC(C)(C)C[CH]C(Cl)Cl + [H] | 4.262
hydroxymethyl: OCCCC(Cl)Cl | OCC[CH]C(Cl)Cl + [H] | 4.284

**Deprotonation enthalpy**

substituent: molecule | product | deprotonation enthalpy (eV)
carboxy: O=C(O)CC(O)CO | O=C(O)[CH-]C(O)CO | 15.370
nitro: O=[N+]([O-])CC(O)CO | O=[N+]([O-])[CH-]C(O)CO | 14.821
cyano: N#CCC(O)CO | N#C[CH-]C(O)CO | 15.543
formyl: O=CCC(O)CO | O=C[CH-]C(O)CO | 15.071
carbamoyl: NC(=O)CC(O)CO | NC(=O)[CH-]C(O)CO | 15.630

**Proton affinity**

substituent: molecule | product | proton affinity (eV)
chloro: O=C(NC(Cl)Cc1ccccc1)c1ccccc1 | [OH+]=C(NC(Cl)Cc1ccccc1)c1ccccc1 | 9.346
methyl: CC(Cc1ccccc1)NC(=O)c1ccccc1 | CC(Cc1ccccc1)NC(=[OH+])c1ccccc1 | 9.656
H: O=C(NCCc1ccccc1)c1ccccc1 | [OH+]=C(NCCc1ccccc1)c1ccccc1 | 9.607
mercapto: O=C(NC(S)Cc1ccccc1)c1ccccc1 | [OH+]=C(NC(S)Cc1ccccc1)c1ccccc1 | 9.447
hydroxy: O=C(NC(O)Cc1ccccc1)c1ccccc1 | OC(Cc1ccccc1)NC(=[OH+])c1ccccc1 | 9.377